Geometry (calculated, isolated molecules, Å, at the energy minimum):

**CN(/C=C\C1CCC1)Cc1ccc(F)cc1, C14H18FN**

Rotational constants (GHz): 0.972, 0.236, 0.208

34
CN(/C=C\C1CCC1)Cc1ccc(F)cc1 C14H18FN
H 0.951 0.307 1.557
C -0.924 0.892 -1.242
C 1.440 0.215 -1.003
H 0.023 -3.705 0.239
H 0.705 -2.741 -3.279
N 0.467 1.200 -1.010
C -0.536 3.336 1.776
C 0.182 -2.026 -1.284
C 0.410 1.140 1.985
F -1.222 2.045 5.074
C 1.360 -1.120 -1.163
H -0.732 4.222 1.186
H 2.433 0.638 -0.894
C 0.340 -3.482 -0.778
H -1.427 0.464 -0.368
H -1.440 1.817 -1.505
H 0.102 0.173 3.894
H 1.369 -3.817 -0.914
H -0.301 -4.880 -2.443
H -0.712 -1.600 -0.832
H 2.322 -1.615 -1.238
H -1.009 0.201 -2.076
C 0.182 2.284 1.216
C -0.190 -2.627 -2.668
H -0.958 -2.121 -3.251
C 0.705 2.379 -0.202
C -0.551 -3.944 -1.950
H 1.781 2.561 -0.190
C -1.012 3.270 3.083
H -1.570 4.081 3.528
H -1.601 -3.961 -1.663
H 0.237 3.237 -0.690
C -0.763 2.125 3.813
C -0.063 1.052 3.289

**COC(=O)c1cccc2c1CCC2, C11H12O2**

Rotational constants (GHz): 1.480, 0.592, 0.431

25
COC(=O)c1cccc2c1CCC2 C11H12O2
O 1.832 -2.345 -0.496
H -0.859 3.039 2.255
H 3.137 -3.878 -0.528
H 0.565 0.685 2.145
H 3.899 -2.278 -0.310
O 2.260 -0.611 0.859
C 1.546 -1.148 0.046
C 0.171 1.316 1.354
C -2.098 0.534 -1.463
C -0.364 -1.140 -1.581
H 0.068 -2.009 -2.054
H -1.581 3.198 -0.056
C -1.537 -0.585 -2.075
C -0.293 0.533 0.151
C -1.885 2.283 0.460
C -1.089 2.098 1.761
C 3.062 -2.915 -0.037
H 0.982 1.987 1.060
H -3.012 0.965 -1.849
C 0.275 -0.581 -0.469
H -2.960 2.341 0.620
H -1.675 1.492 2.453
C -1.475 1.081 -0.351
H -2.015 -1.027 -2.938
H 3.044 -3.033 1.043

**COCOC(=O)[C@@H](O)C(C)=O, C6H10O5**

Rotational constants (GHz): 1.600, 0.819, 0.646

21
COCOC(=O)[C@@H](O)C(C)=O C6H10O5
H 0.046 2.304 -0.291
H -3.248 -0.246 -0.399
H 1.377 3.379 0.209
C 0.833 -0.984 0.130
C -2.506 -1.032 -0.308
H -0.111 3.296 1.178
H 2.504 0.276 1.493
C 0.576 2.725 0.563
O -1.207 0.335 -1.780
H -2.243 -1.192 0.739
C -0.061 -1.581 -0.941
H 0.467 -1.572 -1.895
C 2.048 0.929 0.757
C -1.282 -0.651 -1.087
O 1.109 1.700 1.395
O -0.423 -2.881 -0.579
H -2.898 -1.977 -0.680
H -0.133 -2.999 0.335
H 2.782 1.528 0.219
O 1.436 0.131 -0.279
O 0.935 -1.487 1.220

**CC(C)(C)c1cc2ccccc2nc1CO, C14H17NO**

Rotational constants (GHz): 0.854, 0.394, 0.287

33
CC(C)(C)c1cc2ccccc2nc1CO C14H17NO
H 2.942 0.414 -0.575
H 2.261 -1.910 -1.792
H 2.087 2.199 -0.572
C 0.223 0.368 0.322
H -1.806 0.821 0.816
N 0.496 -1.532 -1.159
C -3.613 -2.108 -1.326
H -1.060 2.664 1.344
C -1.136 0.171 0.273
H -4.680 -2.276 -1.379
C -1.719 -0.870 -0.486
H 2.835 0.822 1.542
H -0.695 -3.382 -2.548
C -0.258 2.242 1.949
C 0.810 1.553 1.095
H 1.786 3.431 0.650
C 2.537 -0.590 -0.462
H 0.518 2.994 -0.500
C 1.926 1.121 2.055
H -3.147 -3.744 -2.658
H 1.598 0.295 2.686
O 3.027 -1.389 -1.502
H -3.777 -0.441 0.003
H 2.882 -0.976 0.503
C 1.016 -0.567 -0.436
H 0.206 3.064 2.493
C 1.336 2.601 0.104
H -0.693 1.558 2.680
C -3.114 -1.089 -0.555
C -1.381 -2.752 -2.001
C -2.739 -2.945 -2.054
H 2.183 1.960 2.703
C -0.851 -1.707 -1.211

**CC(=O)[C@@H]1NC[C@H]1CN[C@@H]1CCN1, C9H17N3O**

Rotational constants (GHz): 1.680, 0.356, 0.310

30
CC(=O)[C@@H]1NC[C@H]1CN[C@@H]1CCN1 C9H17N3O
N -1.160 -2.674 -1.534
C -0.726 -4.033 -1.133
H -1.507 -4.617 -0.640
H -0.290 -4.619 -1.939
H 1.217 -3.211 -0.534
C 1.407 1.812 1.938
N -0.125 -0.807 -0.396
H 1.424 -0.924 1.073
H -2.146 -2.550 -1.716
H -0.166 -0.413 1.642
O 0.318 4.303 0.059
C 0.537 -0.330 0.809
H 0.524 -0.819 -1.175
H 0.308 -3.840 0.867
C -0.566 2.931 -1.685
N 0.064 2.422 2.100
C -0.130 3.226 -0.276
H -0.361 1.894 -1.950
H -1.428 -2.101 0.530
H 2.201 2.538 1.760
C -0.277 2.092 0.709
H -1.248 1.610 0.567
C 0.931 1.120 0.647
H 0.102 3.425 2.240
H 1.694 1.152 2.757
C -0.672 -2.128 -0.263
H -1.647 3.069 -1.743
H -0.087 3.614 -2.379
C 0.227 -3.384 -0.115
H 1.583 1.241 -0.220

**CC(=O)[C@@H]1NC[C@H]1CN[C@H]1CCN1, C9H17N3O**

Rotational constants (GHz): 1.992, 0.341, 0.318

30
CC(=O)[C@@H]1NC[C@H]1CN[C@H]1CCN1 C9H17N3O
H -1.249 2.415 3.016
H -2.611 0.539 -0.022
C -0.621 -0.691 1.241
C -0.477 0.630 0.458
C 1.361 -2.047 -1.903
H 3.292 -2.729 -2.866
N 1.310 0.482 -1.234
C -0.121 0.630 -1.011
C 1.804 -0.850 -1.019
H 0.160 1.334 0.993
H 1.011 -1.709 -2.877
C -2.332 2.270 1.182
N -1.833 -0.141 1.891
C 2.853 -2.423 -1.919
H -2.945 2.076 3.213
H 1.693 -1.100 0.042
H -0.827 -1.528 0.565
H 0.664 -2.766 -1.481
H 0.174 -0.967 1.932
H 3.908 -0.912 -0.842
H -2.440 3.723 2.731
H 3.090 -3.164 -1.152
H 1.553 0.748 -2.180
C -1.971 0.852 0.809
H -2.606 -0.788 1.974
C -2.237 2.662 2.628
N 3.169 -1.032 -1.523
O -2.631 3.053 0.305
H -0.710 -0.152 -1.516
H -0.430 1.587 -1.434